# Isomers of C7H7F3O2 (computed, gas phase, 298.15 K, machine-learned potential, ±0.9 kJ/mol)

isomer	ΔH relative to the lowest isomer listed (kJ/mol)
C=CCC(=O)/C=C(\O)C(F)(F)F	0
C=CCC(=O)/C=C(/O)C(F)(F)F	55